Enthalpies of isomers (computed, isolated molecules, 298.15 K, ±0.3 kcal/mol)

C8H10FNO5S

{"isomer": "C/C(=N/OC=O)[C@@]1(F)[C@H](C=O)[C@@H]1S(C)(=O)=O", "delta_h_relative_to_the_lowest_isomer_listed_kcal_per_mol": 4.7}
{"isomer": "C/C(=N\\OC=O)[C@@]1(F)[C@H](C=O)[C@@H]1S(C)(=O)=O", "delta_h_relative_to_the_lowest_isomer_listed_kcal_per_mol": 3.7}
{"isomer": "C/C(=N/OC=O)[C@@]1(F)[C@H](C=O)[C@H]1S(C)(=O)=O", "delta_h_relative_to_the_lowest_isomer_listed_kcal_per_mol": 1.1}
{"isomer": "C/C(=N\\OC=O)[C@@]1(F)[C@@H](C=O)[C@@H]1S(C)(=O)=O", "delta_h_relative_to_the_lowest_isomer_listed_kcal_per_mol": 0.0}

C8H11NO3

{"isomer": "CC(=O)O/C=N\\C(=O)CC1CC1", "delta_h_relative_to_the_lowest_isomer_listed_kcal_per_mol": 0.2}
{"isomer": "CC(=O)O/C=N/C(=O)CC1CC1", "delta_h_relative_to_the_lowest_isomer_listed_kcal_per_mol": 0.0}

C18H23NOS

{"isomer": "O=C(N[C@@H]1CC[C@@H]2CCC[C@@H]3S[C@H]3[C@H]2C1)c1ccccc1", "delta_h_relative_to_the_lowest_isomer_listed_kcal_per_mol": 8.3}
{"isomer": "O=C(N[C@@H]1CC[C@@H]2CCC[C@H]3S[C@@H]3[C@@H]2C1)c1ccccc1", "delta_h_relative_to_the_lowest_isomer_listed_kcal_per_mol": 8.1}
{"isomer": "O=C(N[C@@H]1CC[C@@H]2CCC[C@H]3S[C@H]3[C@@H]2C1)c1ccccc1", "delta_h_relative_to_the_lowest_isomer_listed_kcal_per_mol": 2.2}
{"isomer": "O=C(N[C@@H]1CC[C@@H]2CCC[C@@H]3S[C@@H]3[C@@H]2C1)c1ccccc1", "delta_h_relative_to_the_lowest_isomer_listed_kcal_per_mol": 0.0}

C15H26N4O4S

{"isomer": "CS(=O)(=O)[C@@]12NC[C@@H](/C=N/O)[C@@]1(C/C=N/O)C[C@@H]1CCNCC[C@H]12", "delta_h_relative_to_the_lowest_isomer_listed_kcal_per_mol": 19.5}
{"isomer": "CS(=O)(=O)[C@@]12NC[C@@H](/C=N/O)[C@@]1(C/C=N/O)C[C@@H]1CCNCC[C@@H]12", "delta_h_relative_to_the_lowest_isomer_listed_kcal_per_mol": 18.3}
{"isomer": "CS(=O)(=O)[C@@]12NC[C@@H](/C=N/O)[C@@]1(C/C=N/O)C[C@H]1CCNCC[C@@H]12", "delta_h_relative_to_the_lowest_isomer_listed_kcal_per_mol": 16.4}
{"isomer": "CS(=O)(=O)[C@@]12NC[C@@H](/C=N\\O)[C@]1(C/C=N/O)C[C@H]1CCNCC[C@H]12", "delta_h_relative_to_the_lowest_isomer_listed_kcal_per_mol": 0.0}